# Geometry of CC#CCO/C=C\CC(=O)O, C8H10O3 (computed, gas phase, Å, at the energy minimum)

Rotational constants (GHz): 1.774, 0.418, 0.375

21
CC#CCO/C=C\CC(=O)O
H 1.8179 -1.8689 -0.4290
O 0.6065 0.7015 1.2808
O -1.0660 -4.0298 1.3438
C -0.1569 -3.4093 0.5610
C -0.1615 2.4300 -0.1990
H -0.5387 -1.5509 1.5088
H 1.9465 0.5532 -0.3050
C -1.4910 2.9479 -2.4496
H -0.9261 3.6235 -3.0886
H -1.3098 -4.8405 0.8801
C 1.2186 -1.3442 0.2988
H 0.8348 -2.4240 2.1215
H -2.4543 3.4046 -2.2327
O 0.2034 -3.8638 -0.4920
C 0.3262 -2.1356 1.1967
H 1.5967 2.4843 0.9565
H -1.6664 2.0256 -3.0002
C 1.3073 -0.0183 0.3568
C 0.5755 2.0996 1.0206
C -0.7605 2.6688 -1.2180
H 0.0978 2.5461 1.8887